Heats of reaction, computed (isolated molecules, 298.15 K, ±1 kcal/mol):

reaction: ΔH (kcal/mol)
- Cc1nccnc1Sc1cnnc(C(C=O)CCO)n1 + [H][H] ⇌ Cc1nccnc1Sc1cnnc(C(CO)CCO)n1: -19.6
- CCCO + Cc1nccnc1Sc1cnnc(CCO)n1 ⇌ Cc1nccnc1Sc1cnnc(C(CO)CCO)n1 + C: -6.3